**Computed conformers (isolated molecules, atoms numbered as in the SMILES, hydrogens last, ±0.1 kcal/mol)**

**C=CC/C=N/CCO**

conformer	shape	relative energy (kcal/mol)
1	C1-C2-C3-C4 -113°; C2-C3-C4-N5 -116°; C4-N5-C6-C7 -131°; N5-C6-C7-O8 -58°; C6-C7-O8-H19 46°	0.00
2	C1-C2-C3-C4 -114°; C2-C3-C4-N5 -114°; C4-N5-C6-C7 132°; N5-C6-C7-O8 58°; C6-C7-O8-H19 -46°	0.02
3	C1-C2-C3-C4 -115°; C2-C3-C4-N5 -117°; C4-N5-C6-C7 -123°; N5-C6-C7-O8 63°; C6-C7-O8-H19 -62°	0.38
4	C1-C2-C3-C4 114°; C2-C3-C4-N5 -116°; C4-N5-C6-C7 -114°; N5-C6-C7-O8 63°; C6-C7-O8-H19 -62°	0.51

19
C=CC/C=N/CCO conformer 1, 0.00 kcal/mol
C 3.09 0.53 -1.85
C 1.86 0.06 -1.65
C 0.65 0.91 -1.41
C 0.14 0.73 -0.01
N -1.01 0.24 0.23
C -1.39 0.07 1.62
C -1.92 -1.34 1.80
O -3.01 -1.59 0.95
H 3.93 -0.12 -2.00
H 3.28 1.60 -1.87
H 1.70 -1.01 -1.63
H -0.15 0.66 -2.10
H 0.92 1.96 -1.56
H 0.82 1.02 0.80
H -2.20 0.77 1.83
H -0.56 0.27 2.31
H -1.11 -2.05 1.61
H -2.26 -1.48 2.82
H -2.76 -1.24 0.09

19
C=CC/C=N/CCO conformer 2, 0.02 kcal/mol
C -1.46 2.05 -2.82
C -1.00 0.92 -2.30
C -1.37 0.40 -0.94
C -0.18 0.41 -0.02
N 0.34 -0.66 0.42
C 1.50 -0.54 1.29
C 1.28 -1.42 2.51
O 1.07 -2.76 2.12
H -1.16 2.38 -3.80
H -2.17 2.67 -2.28
H -0.29 0.32 -2.86
H -1.74 -0.62 -1.00
H -2.15 1.03 -0.51
H 0.24 1.40 0.22
H 1.69 0.50 1.59
H 2.37 -0.91 0.74
H 0.42 -1.04 3.08
H 2.15 -1.40 3.15
H 0.44 -2.74 1.40

19
C=CC/C=N/CCO conformer 3, 0.38 kcal/mol
C -0.05 -3.50 -0.56
C -0.53 -2.33 -0.13
C -0.90 -1.19 -1.02
C -0.02 -0.00 -0.79
N -0.47 1.10 -0.35
C 0.49 2.17 -0.14
C 0.40 2.63 1.31
O 0.76 1.59 2.21
H 0.22 -4.28 0.13
H 0.08 -3.69 -1.61
H -0.65 -2.16 0.94
H -1.93 -0.87 -0.84
H -0.81 -1.50 -2.07
H 1.05 -0.14 -1.00
H 0.22 3.01 -0.78
H 1.52 1.86 -0.36
H 1.11 3.44 1.48
H -0.61 2.99 1.51
H 0.12 0.88 2.08

19
C=CC/C=N/CCO conformer 4, 0.51 kcal/mol
C 2.53 1.09 -1.44
C 1.29 0.85 -1.86
C 0.62 -0.49 -1.75
C -0.54 -0.43 -0.80
N -0.55 -1.09 0.28
C -1.67 -0.89 1.17
C -1.17 -0.22 2.44
O -0.63 1.06 2.19
H 2.97 2.07 -1.52
H 3.13 0.30 -1.01
H 0.70 1.66 -2.28
H 1.32 -1.24 -1.40
H 0.25 -0.79 -2.74
H -1.37 0.24 -1.07
H -2.10 -1.86 1.42
H -2.45 -0.26 0.72
H -0.43 -0.87 2.92
H -2.00 -0.08 3.13
H 0.12 0.94 1.60

**C=CC/C=N\CCO**

conformer	shape	relative energy (kcal/mol)
1	C1-C2-C3-C4 -10°; C2-C3-C4-N5 90°; C4-N5-C6-C7 -159°; N5-C6-C7-O8 -56°; C6-C7-O8-H19 48°; hydrogen bond O8-H···N5 2.25 Å	0.00
2	C1-C2-C3-C4 12°; C2-C3-C4-N5 -92°; C4-N5-C6-C7 178°; N5-C6-C7-O8 -57°; C6-C7-O8-H19 53°	0.36
3	C1-C2-C3-C4 -113°; C2-C3-C4-N5 -105°; C4-N5-C6-C7 166°; N5-C6-C7-O8 56°; C6-C7-O8-H19 -50°; hydrogen bond O8-H···N5 2.27 Å	0.46
4	C1-C2-C3-C4 -122°; C2-C3-C4-N5 91°; C4-N5-C6-C7 -166°; N5-C6-C7-O8 -57°; C6-C7-O8-H19 50°; hydrogen bond O8-H···N5 2.29 Å	0.54
5	C1-C2-C3-C4 -114°; C2-C3-C4-N5 -100°; C4-N5-C6-C7 175°; N5-C6-C7-O8 -57°; C6-C7-O8-H19 54°	0.61

19
C=CC/C=N\CCO conformer 1, 0.00 kcal/mol
C 1.89 0.44 1.53
C 2.03 1.14 0.40
C 1.45 0.76 -0.94
C 0.87 -0.62 -0.97
N -0.33 -0.96 -0.69
C -1.29 0.06 -0.28
C -2.41 -0.64 0.46
O -2.99 -1.65 -0.34
H 2.34 0.79 2.45
H 1.34 -0.49 1.56
H 2.60 2.06 0.42
H 2.24 0.83 -1.69
H 0.69 1.50 -1.22
H 1.54 -1.43 -1.25
H -1.70 0.54 -1.17
H -0.83 0.83 0.35
H -2.01 -1.07 1.39
H -3.20 0.06 0.72
H -2.24 -2.14 -0.71

19
C=CC/C=N\CCO conformer 2, 0.36 kcal/mol
C -1.07 1.65 1.52
C 0.04 2.16 0.99
C 0.66 1.73 -0.31
C -0.25 0.85 -1.12
N -0.30 -0.42 -1.11
C 0.62 -1.16 -0.25
C 0.31 -2.64 -0.40
O -1.05 -2.90 -0.09
H -1.63 0.86 1.03
H -1.45 2.00 2.47
H 0.57 2.94 1.53
H 1.61 1.23 -0.11
H 0.90 2.62 -0.90
H -0.96 1.36 -1.77
H 0.47 -0.86 0.79
H 1.66 -0.97 -0.52
H 0.53 -2.95 -1.42
H 0.91 -3.23 0.28
H -1.56 -2.29 -0.63

19
C=CC/C=N\CCO conformer 3, 0.46 kcal/mol
C 1.69 -3.13 0.19
C 0.94 -2.05 0.41
C 0.11 -1.38 -0.65
C 0.65 0.00 -0.93
N 0.17 1.12 -0.57
C -1.06 1.17 0.22
C -1.19 2.57 0.78
O -1.16 3.53 -0.25
H 2.29 -3.57 0.97
H 1.73 -3.59 -0.79
H 0.92 -1.60 1.39
H -0.94 -1.32 -0.34
H 0.15 -1.96 -1.57
H 1.58 0.03 -1.49
H -1.06 0.44 1.03
H -1.91 0.97 -0.44
H -2.14 2.69 1.30
H -0.38 2.75 1.50
H -0.39 3.31 -0.78

19
C=CC/C=N\CCO conformer 4, 0.54 kcal/mol
C 1.93 2.03 -0.39
C 1.28 1.37 -1.35
C -0.21 1.15 -1.36
C -0.54 -0.32 -1.40
N -0.74 -1.09 -0.42
C -0.63 -0.56 0.94
C -0.55 -1.73 1.89
O -1.67 -2.58 1.74
H 1.40 2.46 0.45
H 3.00 2.15 -0.43
H 1.83 0.94 -2.18
H -0.64 1.62 -2.25
H -0.66 1.63 -0.49
H -0.61 -0.77 -2.39
H -1.53 0.02 1.16
H 0.24 0.09 1.06
H 0.38 -2.28 1.71
H -0.54 -1.38 2.92
H -1.73 -2.75 0.80

**N#CCCN(C=O)CCN**

conformer	shape	relative energy (kcal/mol)
1	C2-C3-C4-N5 -62°; C3-C4-N5-C6 -76°; C4-N5-C6-O7 0°; C4-N5-C8-C9 75°; N5-C8-C9-N10 61°	0.00
2	C2-C3-C4-N5 -61°; C3-C4-N5-C6 -76°; C4-N5-C6-O7 -1°; C4-N5-C8-C9 82°; N5-C8-C9-N10 -68°	0.71
3	C2-C3-C4-N5 -59°; C3-C4-N5-C6 -67°; C4-N5-C6-O7 5°; C4-N5-C8-C9 -77°; N5-C8-C9-N10 -66°	0.81
4	C2-C3-C4-N5 -177°; C3-C4-N5-C6 -75°; C4-N5-C6-O7 4°; C4-N5-C8-C9 -80°; N5-C8-C9-N10 66°	1.33
5	C2-C3-C4-N5 -178°; C3-C4-N5-C6 -75°; C4-N5-C6-O7 2°; C4-N5-C8-C9 -73°; N5-C8-C9-N10 -63°	1.42